## Bond dissociation enthalpies, calculated (isolated molecules, 298.15 K, machine-learned potential, ±2 kJ/mol)

### C#Cc1ccc(C(N)=O)o1

bond	radicals formed	bond dissociation enthalpy (kJ/mol)
C-N	C#Cc1ccc([C]=O)o1 + amino radical ([NH2])	423.5
C-C	C#Cc1cc[c]o1 + N[C]=O	460.0
N-H	C#Cc1ccc(C([NH])=O)o1 + hydrogen atom ([H])	475.5
C-H	C#Cc1[c]cc(C(N)=O)o1 + hydrogen atom ([H])	505.1
C-H	C#Cc1c[c]c(C(N)=O)o1 + hydrogen atom ([H])	508.5
C-H	[C]#Cc1ccc(C(N)=O)o1 + hydrogen atom ([H])	527.1
C-C	[C]#C + NC(=O)c1cc[c]o1	612.8

### CC(=O)c1cccc(OCCc2ccccc2)c1

bond	radicals formed	bond dissociation enthalpy (kJ/mol)
C-O	CC(=O)c1cccc([O])c1 + [CH2]Cc1ccccc1	289.6
C-C	[CH2]Oc1cccc(C(C)=O)c1 + benzyl radical ([CH2]c1ccccc1)	321.2
C-C	methyl radical ([CH3]) + O=[C]c1cccc(OCCc2ccccc2)c1	355.5
C-H	CC(=O)c1cccc(OC[CH]c2ccccc2)c1 + hydrogen atom ([H])	375.0
C-H	[CH2]C(=O)c1cccc(OCCc2ccccc2)c1 + hydrogen atom ([H])	404.4
C-H	CC(=O)c1cccc(O[CH]Cc2ccccc2)c1 + hydrogen atom ([H])	407.1
C-C	acetyl radical (C[C]=O) + [c]1cccc(OCCc2ccccc2)c1	410.2
C-O	CC(=O)c1c[c]ccc1 + [O]CCc1ccccc1	429.5
C-C	[CH2]COc1cccc(C(C)=O)c1 + phenyl radical ([c]1ccccc1)	433.7
C-H	CC(=O)c1[c]c(OCCc2ccccc2)ccc1 + hydrogen atom ([H])	470.0
C-H	CC(=O)c1cccc(OCCc2[c]cccc2)c1 + hydrogen atom ([H])	470.2
C-H	CC(=O)c1cccc(OCCc2c[c]ccc2)c1 + hydrogen atom ([H])	470.6
C-H	CC(=O)c1[c]ccc(OCCc2ccccc2)c1 + hydrogen atom ([H])	471.6
C-H	CC(=O)c1c[c]cc(OCCc2ccccc2)c1 + hydrogen atom ([H])	471.9
C-H	CC(=O)c1cccc(OCCc2cc[c]cc2)c1 + hydrogen atom ([H])	472.0
C-H	CC(=O)c1cc[c]c(OCCc2ccccc2)c1 + hydrogen atom ([H])	474.4